## Geometry and vibrations of COc1cc(C(N)=O)cc(O)c1C[C@@H](O)NN, C10H15N3O4, calculated (isolated molecules, Å, at the energy minimum)

32
COc1cc(C(N)=O)cc(O)c1C[C@@H](O)NN
H -3.028 -1.344 -0.568
C 1.404 0.487 0.902
N 0.656 -2.009 4.270
H -3.751 0.124 -1.267
C 0.034 -1.066 2.121
C 0.350 0.777 0.030
C -0.214 -2.050 3.222
C -0.853 0.071 0.205
H 1.013 2.702 -0.611
H -1.933 -1.393 1.385
O 2.613 1.091 0.787
H 2.953 0.674 -2.646
C -1.020 -0.842 1.235
H 2.778 1.263 -0.155
C -3.100 -0.259 -0.488
H 0.597 -0.518 -2.188
H -3.503 0.006 0.489
N 0.698 0.193 -2.909
H 2.103 -0.616 2.579
C 1.246 -0.415 1.954
H -0.520 2.187 -1.308
H 1.118 2.186 -3.047
C 1.196 1.402 -2.292
N -0.557 0.461 -3.539
O -1.130 -2.851 3.174
O 2.551 1.179 -1.933
H 0.423 -2.582 5.061
C 0.473 1.847 -1.023
H -1.314 0.331 -2.878
H 1.218 -1.195 4.429
H -0.664 -0.200 -4.294
O -1.838 0.356 -0.700

Vibrational wavenumbers, cm⁻¹: 37, 51, 56, 83, 123, 138, 143, 160, 196, 224, 245, 270, 289, 306, 330, 351, 355, 369, 377, 380, 442, 451, 488, 517, 525, 548, 590, 616, 629, 646, 660, 686, 731, 775, 814, 855, 875, 884, 902, 917, 946, 992, 1016, 1084, 1101, 1122, 1126, 1158, 1183, 1192, 1202, 1214, 1229, 1246, 1285, 1312, 1338, 1348, 1361, 1367, 1393, 1405, 1420, 1475, 1487, 1493, 1505, 1510, 1518, 1536, 1625, 1628, 1668, 1677, 1753, 3032, 3052, 3074, 3106, 3126, 3154, 3204, 3238, 3441, 3479, 3594, 3604, 3618, 3738, 3817
Zero-point energy: 689.2 kJ/mol
Entropy at 298.15 K (vibrations below 60 cm^-1 counted as 60): 543.2 J/(mol K)
Rotational constants (GHz): 0.726, 0.317, 0.241